Calculated reaction enthalpies from bond strengths (gas phase, 298.15 K, bond dissociation enthalpies in kJ/mol, from a machine-learned potential, ±1.9 kJ/mol)

CC(=O)CC=NO + methane (C) → CC=NO + acetone (CC(C)=O): ΔH 7.1 kJ/mol
  broken: C-C in CC(=O)CC=NO 382.1, C-H in methane (C) 438.0
  formed: C-C in CC=NO 409.8, C-H in acetone (CC(C)=O) 403.2